Computed reaction enthalpies from bond strengths (gas phase, 298.15 K, bond dissociation enthalpies in kJ/mol, ±2 kJ/mol)

NN=COC(F)(F)F + CCl (chloromethane) -> COC(F)(F)F + NN=CCl: ΔH 0.2 kJ/mol
  broken: O-C in NN=COC(F)(F)F 437.9, C-Cl in CCl (chloromethane) 349.7
  formed: O-C in COC(F)(F)F 406.9, C-Cl in NN=CCl 380.5